Interaction energies (calculated, gas phase, molecules kept rigid in the shapes that they have in contact, zero with the same shapes far apart, ±0.1 kcal/mol)

C#CC=C=CC and CBr (bromomethane), C···Br:

distance (Å)	interaction energy (kcal/mol)
3.28	-2.2
3.48	-3.5
3.68	-3.8
3.88	-3.7
4.08	-3.3
4.38	-2.6
4.68	-2.0
5.18	-1.3
5.68	-0.8
6.68	-0.4
7.68	-0.2
9.68	-0.1

C[P@@H]CO and S (hydrogen sulfide), O···S:

distance (Å)	interaction energy (kcal/mol)
3.03	-1.8
3.23	-3.6
3.43	-4.0
3.63	-3.7
3.83	-3.3
4.13	-2.5
4.43	-1.9
4.93	-1.2
5.43	-0.7
6.43	-0.3
7.43	-0.2
9.43	0.0